Bonds broken and formed (computed, isolated molecules, 298.15 K, bond dissociation enthalpies in kJ/mol, ±2 kJ/mol)

CC(C)(C)c1ccccc1[N+](=O)[O-] + ClCl -> Cl + CC(C)(C)c1cc(Cl)ccc1[N+](=O)[O-]
Broken: H-C in CC(C)(C)c1ccccc1[N+](=O)[O-] 472.8, Cl-Cl in ClCl 242.0
Formed: H-Cl in Cl 431.1, C-Cl in CC(C)(C)c1cc(Cl)ccc1[N+](=O)[O-] 404.4
ΔH = 714.8 - 835.5 = -120.7 kJ/mol

CN=C(CCC(C)=O)S(C)(=O)=O + ClCl -> CC(=O)CCC(=NCCl)S(C)(=O)=O + Cl
Broken: C-H in CN=C(CCC(C)=O)S(C)(=O)=O 369.8, Cl-Cl in ClCl 242.0
Formed: C-Cl in CC(=O)CCC(=NCCl)S(C)(=O)=O 297.8, H-Cl in Cl 431.1
ΔH = 611.8 - 728.9 = -117.1 kJ/mol

CC(C)C1(S)CCCC1S(C)(=O)=O + O -> CC(C)O + CS(=O)(=O)C1CCCC1S
Broken: C-C in CC(C)C1(S)CCCC1S(C)(=O)=O 308.3, O-H in O 496.4
Formed: C-O in CC(C)O 398.9, C-H in CS(=O)(=O)C1CCCC1S 375.1
ΔH = 804.7 - 774.0 = 30.7 kJ/mol